## Conformers of NCCc1ccco1 (computed, gas phase, atoms numbered as in the SMILES, hydrogens last, machine-learned potential, ±0.1 kcal/mol)

conformer: shape | energy above the lowest (kcal/mol)
1: H9-N1-C2-C3 62°; N1-C2-C3-C4 -65°; C2-C3-C4-C5 103° | 0.00
2: H9-N1-C2-C3 -60°; N1-C2-C3-C4 -62°; C2-C3-C4-C5 -95° | 0.82
3: H9-N1-C2-C3 173°; N1-C2-C3-C4 180°; C2-C3-C4-C5 106° | 0.96
4: H9-N1-C2-C3 68°; N1-C2-C3-C4 177°; C2-C3-C4-C5 111° | 0.99
5: H9-N1-C2-C3 72°; N1-C2-C3-C4 69°; C2-C3-C4-C5 -63° | 2.26